Isomers of C17H25BrN2, computed (gas phase, 298.15 K, from a machine-learned potential, ±0.3 kcal/mol)

isomer: enthalpy above the lowest of these (kcal/mol)
- C=C[C@@H]1C[C@@H](C#N)[C@]23CCCC[C@@]2(N(C)C)[C@@H](Br)C[C@H]13: 0.0
- C=C[C@@H]1C[C@@H](C#N)[C@@]23CCCC[C@@]2(N(C)C)[C@H](Br)C[C@@H]13: 11.4
- C=C[C@@H]1C[C@@H](C#N)[C@@]23CCCC[C@@]2(N(C)C)[C@@H](Br)C[C@@H]13: 13.4
- C=C[C@@H]1C[C@@H](C#N)[C@@]23CCCC[C@@]2(N(C)C)[C@H](Br)C[C@H]13: 45.8